**Geometry, computed (isolated molecules, Å, at the energy minimum)**

24
C9H11N3S
S -2.8156 1.9610 -2.3452
H -0.9074 0.8878 1.5647
H 1.9068 1.1447 -1.6364
C 0.3871 1.0798 -0.1314
N 3.2976 -0.7375 2.2818
H 4.2519 -0.5318 2.0404
H -1.1036 -0.6455 -0.5931
H 3.1413 -0.6705 3.2731
N -1.8488 -0.2186 -1.1213
C 2.6451 0.2904 0.1878
H 0.8031 -0.1782 2.9911
H -3.8771 -2.8809 -1.4489
C 1.0500 0.1134 1.9788
H -2.2276 -2.8191 -0.6083
C -2.9318 -1.0192 -1.4719
C -3.0110 -2.3118 -1.1549
C 1.6732 0.8628 -0.6191
C -1.7228 1.0958 -1.4372
H -0.4870 2.6442 -1.2455
H -3.6965 -0.4912 -2.0204
N -0.5983 1.6880 -0.9546
C 0.0860 0.7064 1.1773
H 3.6406 0.1266 -0.2030
C 2.3447 -0.0963 1.4964
SMILES: C=CNC(=S)Nc1ccc(N)cc1

24
C9H9N3O2S
N 0.8517 0.7778 -1.9570
H 1.1358 1.2713 -3.9544
S 2.0126 -1.1587 -3.3904
H 1.6898 -2.1051 -0.9418
C 0.8350 -1.4591 1.4649
C -1.1699 -0.6728 2.4892
C 0.8362 1.6942 -3.0084
C -0.8890 -0.4121 0.1305
C 1.3033 -0.4965 -2.0496
H 0.5743 1.1170 -1.0497
N 1.1738 -1.2416 -0.9028
H -2.6337 0.2263 1.2205
O -1.5456 -0.9211 4.7454
H 1.8089 -1.9236 1.5314
C -1.6576 -0.2299 1.2706
H 0.4719 3.6334 -3.6931
H 0.4044 -1.6348 3.5683
H 0.1944 3.3673 -1.8821
O -3.0442 0.1120 3.5690
C 0.4786 2.9679 -2.8463
C 0.3716 -1.0121 0.2230
C 0.0623 -1.2994 2.6022
N -1.9821 -0.4798 3.6926
H -1.2824 -0.1206 -0.8320
SMILES: C=CNC(=S)Nc1ccc([N+](=O)[O-])cc1

21
C8H9N3S
C -0.0547 2.0162 1.6397
N -1.1859 1.0435 -0.2464
H 1.8910 -2.1350 -2.1375
H 0.9626 2.7259 3.3836
H 1.0564 -1.3533 2.9648
H 0.5873 -0.4832 -0.9219
C -0.0095 -0.3587 1.3985
H -0.3405 3.0023 1.3009
H -1.8634 1.7878 -0.2501
C 0.6801 1.8571 2.8040
C -0.4079 0.8842 0.9053
N -0.1915 -0.5646 -1.5559
C 0.7387 -0.3972 2.5691
H -0.3014 -1.2787 0.9145
H 1.0714 -2.9148 -3.6033
C 1.0287 -2.2153 -2.7854
C -0.0659 -1.4769 -2.6028
H -0.9353 -1.5259 -3.2399
N 1.0932 0.6767 3.2758
C -1.2435 0.2706 -1.3801
S -2.5101 0.4395 -2.4329
SMILES: C=CNC(=S)Nc1ccncc1